House of single atoms of H, Na and O, Na5H5O6, computed

Start (Å):
O (-3.70, 0.08, 0.02); H (-2.04, 0.07, -0.06); Na (-0.21, 0.05, 0.13); O (1.49, -0.01, 0.04); H (3.23, -0.11, 0.01); Na (3.65, 1.19, -0.07); O (3.66, 2.99, 0.08); H (3.62, 4.66, -0.09); Na (2.61, 5.94, 0.05); O (1.39, 7.14, 0.08); H (0.13, 8.42, -0.05); Na (-0.94, 7.38, 0.01); O (-2.34, 6.34, 0.09); H (-3.33, 5.04, -0.00); Na (-3.59, 3.44, -0.05); O (-3.66, 1.74, 0.05)

Relaxed: Na5H5O6
Energy released: 29.9 eV, ±2%

Heated to 2200 K, 1.5 ps at each temperature: Na3H3O4 and Na2H2O2

Snake of single atoms of Ca and F, Ca7F4

Start (Å):
Ca (1.30, 1.95, 0.07); F (3.18, 3.13, -0.01); F (4.94, 1.67, 0.04); Ca (6.19, -0.29, 0.01); Ca (7.50, -2.32, 0.01); Ca (9.47, -3.06, 0.03); Ca (10.98, -1.34, 0.04); Ca (12.26, 0.56, 0.02); Ca (13.65, 2.50, -0.05); F (15.53, 2.84, 0.11); F (17.23, 1.13, 0.03)

Relaxed: Ca6F3 and CaF
Energy released: 2427 kJ/mol, ±2%

Heated to 2200 K, 1.5 ps at each temperature: Ca7F4